Computed forces (±0.009 eV/Å), one bond to hydrogen stretched or pressed. Atoms in the order of the SMILES, hydrogens last

molecule,bond,relaxed length (Å),length (Å),"force on H, away from its neighbour (eV/Å)",energy above the relaxed shape (eV)
O=C1OC[C@H](B(O)O)[C@H]1CCl,C4–H12,1.084,0.955,6.488,0.369
CC(=O)C[C@H]1C=C1NC(C)=O,C6–H18,1.072,0.986,4.067,0.160
O=[N+]([O-])/C(Cc1cccs1)=N\O,O12–H18,0.960,1.152,-5.190,0.620
CC(=O)O[C@H](Cl)CC1CC1,C10–H21,1.079,1.294,-4.174,0.552
C=C[C@H](C)O/C=C/C(C)C,C4–H17,1.089,1.002,3.749,0.150
CC[C@H]1CC[C@H](COC)C1=O,C2–H15,1.090,1.418,-4.425,0.984
Cc1ccc(CC(=O)C(=O)CC(C)C)cc1,C6–H22,1.089,0.958,6.398,0.366